**Bond strengths, computed (gas phase, 298.15 K, machine-learned potential, ±1.8 kJ/mol)**

**Oc1c[nH]c(Br)n1**

| bond | radicals formed | bond dissociation enthalpy (kJ/mol) |
| --- | --- | --- |
| O-H | [O]c1c[nH]c(Br)n1 + [H] | 344 |
| N-H | OC1=C[N]C(Br)=N1 + [H] | 352 |
| C-Br | Oc1c[nH][c]n1 + [Br] | 353 |
| C-O | [OH] + Brc1n[c]c[nH]1 | 491 |
| C-H | Oc1[c][nH]c(Br)n1 + [H] | 492 |

**CC(C)(C)C=S**

| bond | radicals formed | bond dissociation enthalpy (kJ/mol) |
| --- | --- | --- |
| C-C | [CH3] + C[C](C)C=S | 272 |
| C-C | C[C](C)C + [CH]=S | 346 |
| C-H | CC(C)(C)[C]=S + [H] | 383 |
| C-H | [CH2]C(C)(C)C=S + [H] | 424 |

**OCCc1cncnc1**

| bond | radicals formed | bond dissociation enthalpy (kJ/mol) |
| --- | --- | --- |
| C-C | [CH2]O + [CH2]c1cncnc1 | 316 |
| C-H | OC[CH]c1cncnc1 + [H] | 377 |
| C-O | [OH] + [CH2]Cc1cncnc1 | 398 |
| C-H | O[CH]Cc1cncnc1 + [H] | 399 |
| C-C | [CH2]CO + [c]1cncnc1 | 440 |
| O-H | [O]CCc1cncnc1 + [H] | 442 |
| C-H | OCCc1[c]ncnc1 + [H] | 444 |
| C-H | OCCc1cn[c]nc1 + [H] | 456 |